Computed bonds broken and formed (isolated molecules, 298.15 K, bond dissociation enthalpies in kJ/mol, from a machine-learned potential, ±2 kJ/mol):

CCc1cnc(O)cn1 + BrBr (bromine) → CCBr (bromoethane) + Oc1cnc(Br)cn1: ΔH -8 kJ/mol
  broken: C-C in CCc1cnc(O)cn1 423, Br-Br in BrBr (bromine) 192
  formed: C-Br in CCBr (bromoethane) 296, C-Br in Oc1cnc(Br)cn1 327

O=Cc1cnc([N+](=O)[O-])cn1 + Cl (hydrogen chloride) → O=CCl + O=[N+]([O-])c1cnccn1: ΔH 16 kJ/mol
  broken: C-C in O=Cc1cnc([N+](=O)[O-])cn1 388, Cl-H in Cl (hydrogen chloride) 431
  formed: C-Cl in O=CCl 347, C-H in O=[N+]([O-])c1cnccn1 456

CC(=O)c1ccc(Cc2ccccc2)[nH]1 + S (hydrogen sulfide) → SCc1ccccc1 + CC(=O)c1ccc[nH]1: ΔH 33 kJ/mol
  broken: C-C in CC(=O)c1ccc(Cc2ccccc2)[nH]1 414, S-H in S (hydrogen sulfide) 380
  formed: C-S in SCc1ccccc1 261, C-H in CC(=O)c1ccc[nH]1 500